Conformers (calculated, isolated molecules, atoms numbered as in the SMILES, hydrogens last, from a machine-learned potential, ±0.1 kcal/mol)

CC(=O)N[C@H]1C=C[C@@H](Oc2ccccc2)C=C1

conformer: shape | relative energy (kcal/mol)
1: C1-C2-N4-C5 171°; C2-N4-C5-C6 152°; C7-C8-O9-C10 63°; C8-O9-C10-C11 91° | 0.00
2: C1-C2-N4-C5 -177°; C2-N4-C5-C6 94°; C7-C8-O9-C10 61°; C8-O9-C10-C11 90° | 0.03
3: C1-C2-N4-C5 177°; C2-N4-C5-C6 136°; C7-C8-O9-C10 -159°; C8-O9-C10-C11 2° | 0.81
4: C1-C2-N4-C5 175°; C2-N4-C5-C6 143°; C7-C8-O9-C10 -160°; C8-O9-C10-C11 2° | 0.81
5: C1-C2-N4-C5 -173°; C2-N4-C5-C6 90°; C7-C8-O9-C10 -79°; C8-O9-C10-C11 1° | 0.82

CC(=O)N[C@H]1C=C[C@H](Oc2ccccc2)C=C1

1: C1-C2-N4-C5 -173°; C2-N4-C5-C6 87°; C7-C8-O9-C10 77°; C8-O9-C10-C11 -179° | 0.00
2: C1-C2-N4-C5 179°; C2-N4-C5-C6 111°; C7-C8-O9-C10 80°; C8-O9-C10-C11 -1° | 0.04
3: C1-C2-N4-C5 -175°; C2-N4-C5-C6 96°; C7-C8-O9-C10 80°; C8-O9-C10-C11 175° | 0.04
4: C1-C2-N4-C5 173°; C2-N4-C5-C6 150°; C7-C8-O9-C10 81°; C8-O9-C10-C11 -5° | 0.05
5: C1-C2-N4-C5 175°; C2-N4-C5-C6 145°; C7-C8-O9-C10 -61°; C8-O9-C10-C11 174° | 1.05

CC(=O)N[C@H]1C=C[C@H](P(C)C)C=C1

1: C1-C2-N4-C5 174°; C2-N4-C5-C6 145°; C7-C8-P9-C10 -174° | 0.00
2: C1-C2-N4-C5 174°; C2-N4-C5-C6 147°; C7-C8-P9-C10 -53° | 0.06
3: C1-C2-N4-C5 174°; C2-N4-C5-C6 147°; C7-C8-P9-C10 69° | 1.25
4: C1-C2-N4-C5 178°; C2-N4-C5-C6 138°; C7-C8-P9-C10 169° | 1.26
5: C1-C2-N4-C5 14°; C2-N4-C5-C6 87°; C7-C8-P9-C10 -174° | 2.89